# Deprotonation enthalpies (calculated, isolated molecules, 298.15 K, ±0.5 kcal/mol)

## COc1cnccc1CN

ion formed: atom; deprotonation enthalpy (kcal/mol)
COc1cnccc1C[NH-]: N; 383.9

## COc1cnccc1CO

COc1cnccc1C[O-]: O; 366.0

## COc1cnccc1N

COc1cnccc1[NH-]: N; 359.3